# Conformers, computed (gas phase, atoms numbered as in the SMILES, hydrogens last, machine-learned potential, ±0.1 kcal/mol)

## COc1ccc(C(CO)(OC)OC)cc1

{"conformer": "1", "shape": "C1-O2-C3-C4 1°; C5-C6-C7-C8 106°; C6-C7-C8-O9 -65°; C7-C8-O9-H23 54°; C6-C7-O10-C11 172°", "delta_e_kcal_per_mol": 0.00}
{"conformer": "2", "shape": "C1-O2-C3-C4 179°; C5-C6-C7-C8 103°; C6-C7-C8-O9 -65°; C7-C8-O9-H23 55°; C6-C7-O10-C11 171°", "delta_e_kcal_per_mol": 0.22}
{"conformer": "3", "shape": "C1-O2-C3-C4 -1°; C5-C6-C7-C8 75°; C6-C7-C8-O9 -165°; C7-C8-O9-H23 47°; C6-C7-O10-C11 -65°; hydrogen bond O9-H···O10 2.16 Å", "delta_e_kcal_per_mol": 0.53}
{"conformer": "4", "shape": "C1-O2-C3-C4 0°; C5-C6-C7-C8 112°; C6-C7-C8-O9 -66°; C7-C8-O9-H23 -34°; C6-C7-O10-C11 -177°; hydrogen bond O9-H···O10 2.25 Å", "delta_e_kcal_per_mol": 0.75}
{"conformer": "5", "shape": "C1-O2-C3-C4 -179°; C5-C6-C7-C8 115°; C6-C7-C8-O9 -66°; C7-C8-O9-H23 -33°; C6-C7-O10-C11 -177°; hydrogen bond O9-H···O10 2.25 Å", "delta_e_kcal_per_mol": 0.95}

## CO/C(CS)=N/C[C@@H]1CO1

{"conformer": "1", "shape": "C1-O2-C3-C4 177°; O2-C3-C4-S5 -88°; C3-C4-S5-H16 59°; C3-N6-C7-C8 89°; N6-C7-C8-C9 19°", "delta_e_kcal_per_mol": 0.00}
{"conformer": "2", "shape": "C1-O2-C3-C4 -176°; O2-C3-C4-S5 79°; C3-C4-S5-H16 59°; C3-N6-C7-C8 105°; N6-C7-C8-C9 13°", "delta_e_kcal_per_mol": 0.14}
{"conformer": "3", "shape": "C1-O2-C3-C4 176°; O2-C3-C4-S5 -86°; C3-C4-S5-H16 -65°; C3-N6-C7-C8 91°; N6-C7-C8-C9 18°", "delta_e_kcal_per_mol": 0.69}
{"conformer": "4", "shape": "C1-O2-C3-C4 -177°; O2-C3-C4-S5 89°; C3-C4-S5-H16 -60°; C3-N6-C7-C8 174°; N6-C7-C8-C9 -99°", "delta_e_kcal_per_mol": 1.69}
{"conformer": "5", "shape": "C1-O2-C3-C4 177°; O2-C3-C4-S5 -87°; C3-C4-S5-H16 59°; C3-N6-C7-C8 -174°; N6-C7-C8-C9 -96°", "delta_e_kcal_per_mol": 1.88}

## CO/C(CS)=N\C[C@@H]1CO1

{"conformer": "1", "shape": "C1-O2-C3-C4 28°; O2-C3-C4-S5 67°; C3-C4-S5-H16 56°; C3-N6-C7-C8 87°; N6-C7-C8-C9 26°", "delta_e_kcal_per_mol": 0.00}
{"conformer": "2", "shape": "C1-O2-C3-C4 8°; O2-C3-C4-S5 77°; C3-C4-S5-H16 57°; C3-N6-C7-C8 176°; N6-C7-C8-C9 -99°", "delta_e_kcal_per_mol": 0.30}
{"conformer": "3", "shape": "C1-O2-C3-C4 -4°; O2-C3-C4-S5 -80°; C3-C4-S5-H16 -55°; C3-N6-C7-C8 163°; N6-C7-C8-C9 17°", "delta_e_kcal_per_mol": 0.35}
{"conformer": "4", "shape": "C1-O2-C3-C4 5°; O2-C3-C4-S5 79°; C3-C4-S5-H16 55°; C3-N6-C7-C8 -158°; N6-C7-C8-C9 152°", "delta_e_kcal_per_mol": 0.51}
{"conformer": "5", "shape": "C1-O2-C3-C4 13°; O2-C3-C4-S5 75°; C3-C4-S5-H16 57°; C3-N6-C7-C8 -81°; N6-C7-C8-C9 -90°", "delta_e_kcal_per_mol": 0.61}

## OCc1cc2nncc(OC(F)(F)F)c2cn1

{"conformer": "1", "shape": "H18-O1-C2-C3 -42°; O1-C2-C3-C4 -141°; C8-C9-O10-C11 0°; C9-O10-C11-F12 60°; hydrogen bond O1-H···N17 2.21 Å", "delta_e_kcal_per_mol": 0.00}
{"conformer": "2", "shape": "H18-O1-C2-C3 -178°; O1-C2-C3-C4 0°; C8-C9-O10-C11 0°; C9-O10-C11-F12 61°", "delta_e_kcal_per_mol": 0.60}
{"conformer": "3", "shape": "H18-O1-C2-C3 36°; O1-C2-C3-C4 148°; C8-C9-O10-C11 80°; C9-O10-C11-F12 57°; hydrogen bond O1-H···N17 2.15 Å", "delta_e_kcal_per_mol": 1.10}